Computed bond dissociation enthalpies (isolated molecules, 298.15 K, some bonds left out, from a machine-learned potential, ±0.5 kcal/mol)

C=CN(C)c1nn[nH]c1N=Nc1cc(Br)c(F)c(C(C)=O)c1CO:

| bond | radicals formed | bond dissociation enthalpy (kcal/mol) |
| --- | --- | --- |
| C-N | C=C[N]c1nn[nH]c1N=Nc1cc(Br)c(F)c(C(C)=O)c1CO + [CH3] | 67.2 |
| C-N | C=CN(C)c1[c][nH]nn1 + CC(=O)c1c(F)c(Br)cc(N=[N])c1CO | 72.9 |
| C-H | C=CN(C)c1nn[nH]c1N=Nc1cc(Br)c(F)c(C(C)=O)c1[CH]O + [H] | 75.1 |
| C-N | C=CN(C)c1nn[nH]c1N=[N] + CC(=O)c1c(CO)[c]cc(Br)c1F | 76.6 |
| C-Br | C=CN(C)c1nn[nH]c1N=Nc1c[c]c(F)c(C(C)=O)c1CO + [Br] | 81.2 |
| C-O | [CH2]c1c(N=Nc2[nH]nnc2N(C)C=C)cc(Br)c(F)c1C(C)=O + [OH] | 82.1 |
| C-C | C=CN(C)c1nn[nH]c1N=Nc1cc(Br)c(F)c([C]=O)c1CO + [CH3] | 86.2 |
| C-N | [CH]=C + C[N]c1nn[nH]c1N=Nc1cc(Br)c(F)c(C(C)=O)c1CO | 88.1 |
| N-H | C=CN(C)C1=C(N=Nc2cc(Br)c(F)c(C(C)=O)c2CO)[N]N=N1 + [H] | 91.6 |
| C-H | [CH2]N(C=C)c1nn[nH]c1N=Nc1cc(Br)c(F)c(C(C)=O)c1CO + [H] | 94.0 |
| C-H | [CH2]C(=O)c1c(F)c(Br)cc(N=Nc2[nH]nnc2N(C)C=C)c1CO + [H] | 95.2 |
| C-C | C=CN(C)c1nn[nH]c1N=Nc1cc(Br)c(F)[c]c1CO + C[C]=O | 97.0 |
| C-N | C=C[N]C + CC(=O)c1c(F)c(Br)cc(N=Nc2[c]nn[nH]2)c1CO | 97.6 |
| C-C | C=CN(C)c1nn[nH]c1N=Nc1[c]c(C(C)=O)c(F)c(Br)c1 + [CH2]O | 102.8 |
| O-H | C=CN(C)c1nn[nH]c1N=Nc1cc(Br)c(F)c(C(C)=O)c1C[O] + [H] | 106.2 |
| C-H | C=[C]N(C)c1nn[nH]c1N=Nc1cc(Br)c(F)c(C(C)=O)c1CO + [H] | 108.4 |
| C-H | [CH]=CN(C)c1nn[nH]c1N=Nc1cc(Br)c(F)c(C(C)=O)c1CO + [H] | 114.4 |
| C-H | C=CN(C)c1nn[nH]c1N=Nc1[c]c(Br)c(F)c(C(C)=O)c1CO + [H] | 114.7 |
| C-F | C=CN(C)c1nn[nH]c1N=Nc1cc(Br)[c]c(C(C)=O)c1CO + [F] | 122.2 |

CN(CO)C(=O)CCO:

| bond | radicals formed | bond dissociation enthalpy (kcal/mol) |
| --- | --- | --- |
| C-C | [CH2]C(=O)N(C)CO + [CH2]O | 86.4 |
| C-C | CN([C]=O)CO + [CH2]CO | 90.2 |
| C-O | [CH2]N(C)C(=O)CCO + [OH] | 91.0 |
| C-N | [CH3] + O=C(CCO)[N]CO | 91.2 |
| C-N | C[N]C(=O)CCO + [CH2]O | 92.4 |
| C-H | [CH2]N(CO)C(=O)CCO + [H] | 93.0 |
| C-N | C[N]CO + O=[C]CCO | 94.0 |
| C-H | CN(CO)C(=O)C[CH]O + [H] | 94.8 |
| C-H | CN([CH]O)C(=O)CCO + [H] | 95.9 |
| C-H | CN(CO)C(=O)[CH]CO + [H] | 96.5 |
| C-O | [CH2]CC(=O)N(C)CO + [OH] | 97.8 |
| O-H | CN(C[O])C(=O)CCO + [H] | 107.0 |
| O-H | CN(CO)C(=O)CC[O] + [H] | 107.4 |

COCN=CCC(=O)O:

| bond | radicals formed | bond dissociation enthalpy (kcal/mol) |
| --- | --- | --- |
| C-N | [CH2]OC + [N]=CCC(=O)O | 76.2 |
| C-O | C[O] + [CH2]N=CCC(=O)O | 77.4 |
| C-H | CO[CH]N=CCC(=O)O + [H] | 80.2 |
| C-C | [CH2]C=NCOC + O=[C]O | 82.0 |
| C-O | [CH3] + [O]CN=CCC(=O)O | 83.4 |
| C-H | COCN=C[CH]C(=O)O + [H] | 86.3 |
| C-C | [CH]=NCOC + [CH2]C(=O)O | 87.3 |
| C-H | [CH2]OCN=CCC(=O)O + [H] | 96.8 |
| C-H | COCN=[C]CC(=O)O + [H] | 99.7 |
| O-H | COCN=CCC([O])=O + [H] | 110.7 |
| C-O | COCN=CC[C]=O + [OH] | 111.2 |

ClC1CCCCS1:

| bond | radicals formed | bond dissociation enthalpy (kcal/mol) |
| --- | --- | --- |
| C-Cl | [Cl] + [CH]1CCCCS1 | 78.2 |
| C-H | Cl[C]1CCCCS1 + [H] | 92.6 |
| C-H | ClC1CCC[CH]S1 + [H] | 94.5 |
| C-H | ClC1CC[CH]CS1 + [H] | 98.4 |
| C-H | ClC1[CH]CCCS1 + [H] | 98.5 |
| C-H | ClC1C[CH]CCS1 + [H] | 99.6 |

CC(=O)NC(C)CC(N)=O:

| bond | radicals formed | bond dissociation enthalpy (kcal/mol) |
| --- | --- | --- |
| C-C | C[CH]NC(C)=O + [CH2]C(N)=O | 82.7 |
| C-C | CC(=O)N[CH]CC(N)=O + [CH3] | 83.4 |
| C-C | [CH3] + CC(CC(N)=O)N[C]=O | 88.5 |
| C-C | [CH2]C(C)NC(C)=O + N[C]=O | 90.1 |
| C-H | C[C](CC(N)=O)NC(C)=O + [H] | 94.3 |
| C-H | CC(=O)NC(C)[CH]C(N)=O + [H] | 95.6 |
| C-N | C[C]=O + CC([NH])CC(N)=O | 97.2 |
| C-N | CC([NH])=O + C[CH]CC(N)=O | 97.9 |
| C-H | [CH2]C(=O)NC(C)CC(N)=O + [H] | 98.3 |
| C-N | CC(=O)NC(C)C[C]=O + [NH2] | 99.9 |
| C-H | [CH2]C(CC(N)=O)NC(C)=O + [H] | 102.3 |
| N-H | CC(=O)[N]C(C)CC(N)=O + [H] | 108.1 |
| N-H | CC(=O)NC(C)CC([NH])=O + [H] | 113.4 |

OCN1CCNCC1:

| bond | radicals formed | bond dissociation enthalpy (kcal/mol) |
| --- | --- | --- |
| C-N | [CH2]O + C1CNCC[N]1 | 81.8 |
| C-O | [OH] + [CH2]N1CCNCC1 | 90.5 |
| C-H | OCN1[CH]CNCC1 + [H] | 92.3 |
| C-H | OCN1C[CH]NCC1 + [H] | 92.9 |
| C-H | O[CH]N1CCNCC1 + [H] | 95.0 |
| N-H | OCN1CC[N]CC1 + [H] | 95.5 |
| O-H | [O]CN1CCNCC1 + [H] | 105.0 |

NC(=O)COC(=O)C(O)Cl:

| bond | radicals formed | bond dissociation enthalpy (kcal/mol) |
| --- | --- | --- |
| C-Cl | NC(=O)COC(=O)[CH]O + [Cl] | 70.2 |
| C-C | N[C]=O + [CH2]OC(=O)C(O)Cl | 87.2 |
| C-C | NC(=O)CO[C]=O + O[CH]Cl | 89.1 |
| C-H | NC(=O)COC(=O)[C](O)Cl + [H] | 90.2 |
| C-O | NC(=O)COC(=O)[CH]Cl + [OH] | 92.0 |
| C-H | NC(=O)[CH]OC(=O)C(O)Cl + [H] | 95.3 |
| C-O | NC(=O)C[O] + O=[C]C(O)Cl | 101.1 |
| C-N | [NH2] + O=[C]COC(=O)C(O)Cl | 101.6 |
| O-H | NC(=O)COC(=O)C([O])Cl + [H] | 111.7 |
| N-H | [NH]C(=O)COC(=O)C(O)Cl + [H] | 114.6 |

Cc1nc(C2CC2)c[nH]1:

| bond | radicals formed | bond dissociation enthalpy (kcal/mol) |
| --- | --- | --- |
| N-H | CC1=NC(C2CC2)=C[N]1 + [H] | 86.5 |
| C-H | [CH2]c1nc(C2CC2)c[nH]1 + [H] | 87.1 |
| C-H | Cc1nc([C]2CC2)c[nH]1 + [H] | 98.6 |
| C-C | [CH3] + [c]1nc(C2CC2)c[nH]1 | 107.6 |
| C-H | Cc1nc(C2[CH]C2)c[nH]1 + [H] | 108.0 |
| C-C | Cc1n[c]c[nH]1 + [CH]1CC1 | 117.3 |
| C-H | Cc1nc(C2CC2)[c][nH]1 + [H] | 119.7 |